Bond dissociation enthalpies, calculated (isolated molecules, 298.15 K, ±0.4 kcal/mol):

**COC(=S)CC=O**

| bond | radicals formed | bond dissociation enthalpy (kcal/mol) |
| --- | --- | --- |
| C-O | [CH3] + [O]C(=S)CC=O | 63.9 |
| C-C | [CH2]C(=S)OC + [CH]=O | 71.3 |
| C-C | CO[C]=S + [CH2]C=O | 81.2 |
| C-H | COC(=S)[CH]C=O + [H] | 85.3 |
| C-H | COC(=S)C[C]=O + [H] | 89.2 |
| C-O | C[O] + O=CC[C]=S | 95.3 |
| C-H | [CH2]OC(=S)CC=O + [H] | 99.7 |

**CN(C=CCN)CN**

| bond | radicals formed | bond dissociation enthalpy (kcal/mol) |
| --- | --- | --- |
| C-N | C[N]C=CCN + [CH2]N | 64.9 |
| C-N | [CH3] + NCC=C[N]CN | 69.1 |
| C-N | [CH2]C=CN(C)CN + [NH2] | 69.4 |
| C-N | [CH2]N(C)C=CCN + [NH2] | 80.0 |
| C-H | CN(C=C[CH]N)CN + [H] | 80.4 |
| C-H | [CH2]N(C=CCN)CN + [H] | 91.6 |
| C-H | CN([CH]N)C=CCN + [H] | 91.8 |
| C-C | [CH]=CN(C)CN + [CH2]N | 94.4 |
| C-N | C[N]CN + [CH]=CCN | 96.1 |
| N-H | CN(C=CC[NH])CN + [H] | 100.3 |
| N-H | CN(C=CCN)C[NH] + [H] | 102.1 |
| C-H | CN([C]=CCN)CN + [H] | 106.9 |
| C-H | CN(C=[C]CN)CN + [H] | 111.0 |

**CCCCOC=O**

| bond | radicals formed | bond dissociation enthalpy (kcal/mol) |
| --- | --- | --- |
| C-C | [CH2]CC + [CH2]OC=O | 89.8 |
| C-C | [CH2]C + [CH2]COC=O | 89.8 |
| C-C | [CH3] + [CH2]CCOC=O | 89.8 |
| C-O | [CH2]CCC + [O]C=O | 92.2 |
| C-H | CCC[CH]OC=O + [H] | 98.3 |
| C-H | CCCCO[C]=O + [H] | 98.8 |
| C-H | C[CH]CCOC=O + [H] | 99.1 |
| C-O | CCCC[O] + [CH]=O | 100.0 |
| C-H | CC[CH]COC=O + [H] | 100.1 |
| C-H | [CH2]CCCOC=O + [H] | 101.4 |